Bonds broken and formed (computed, isolated molecules, 298.15 K, bond dissociation enthalpies in kcal/mol, ±0.5 kcal/mol):

COCC(=O)NCC(=O)O + Br -> COCBr + O=CNCC(=O)O
Broken: C-C in COCC(=O)NCC(=O)O 85.5, Br-H in Br 87.2
Formed: C-Br in COCBr 69.3, C-H in O=CNCC(=O)O 95.0
ΔH = 172.7 - 164.3 = 8.4 kcal/mol